Conformers of OCCc1nc(Cl)nn1C[C@H]1[C@H]2CCCS[C@H]2CO[C@H]1NO (calculated, isolated molecules, atoms numbered as in the SMILES, hydrogens last, ±0.004 eV)

conformer: shape, ΔE (eV)
1: H23-O1-C2-C3 -63°; O1-C2-C3-C4 66°; C2-C3-C4-N5 -22°; N8-N9-C10-C11 -71°; N9-C10-C11-C12 167°; C10 on C11 equatorial; C13 on C12 axial; S16 on C17 equatorial; N21 on C20 axial; C11 on C12 equatorial; C18 on C17 axial; hydrogen bond O1-H···N5 2.09 Å, 0.000
2: H23-O1-C2-C3 -173°; O1-C2-C3-C4 -178°; C2-C3-C4-N5 -20°; N8-N9-C10-C11 -68°; N9-C10-C11-C12 169°; C10 on C11 equatorial; C13 on C12 axial; S16 on C17 equatorial; N21 on C20 axial; C11 on C12 equatorial; C18 on C17 axial, 0.123
3: H23-O1-C2-C3 66°; O1-C2-C3-C4 -65°; C2-C3-C4-N5 14°; N8-N9-C10-C11 93°; N9-C10-C11-C12 178°; hydrogen bond O1-H···N5 2.13 Å, 0.199
4: H23-O1-C2-C3 -62°; O1-C2-C3-C4 66°; C2-C3-C4-N5 -24°; N8-N9-C10-C11 49°; N9-C10-C11-C12 51°; hydrogen bond O1-H···N5 2.08 Å, 0.329
5: H23-O1-C2-C3 -71°; O1-C2-C3-C4 -176°; C2-C3-C4-N5 -99°; N8-N9-C10-C11 -57°; N9-C10-C11-C12 164°, 0.367